Effects of one substituent, computed (gas phase, 298.15 K, machine-learned potential, ±0.5 kcal/mol)

**Hydrolysis of the C(=O)-O bond with O**

substituent	molecule	product	reaction enthalpy (kcal/mol)
H	C=CCCOC(C)=O	C=CCCO + CC(=O)O	3.2
acetyl	C=CCCOC(=O)CC(C)=O	C=CCCO + CC(=O)CC(=O)O	3.4
methoxy	C=CCCOC(=O)COC	C=CCCO + COCC(=O)O	3.6
oxiranyl	C=CCCOC(=O)CC1CO1	C=CCCO + O=C(O)CC1CO1	3.7
ethynyl	C#CCC(=O)OCCC=C	C#CCC(=O)O + C=CCCO	3.8
carbamoyl	C=CCCOC(=O)CC(N)=O	C=CCCO + NC(=O)CC(=O)O	4.1
phenyl	C=CCCOC(=O)Cc1ccccc1	C=CCCO + O=C(O)Cc1ccccc1	5.1

**Imine formation with methylamine with CN**

substituent	molecule	product	reaction enthalpy (kcal/mol)
hydroxymethyl	O=C(C[SiH3])CCO	CN=C(C[SiH3])CCO + O	-1.1
phenyl	O=C(C[SiH3])Cc1ccccc1	CN=C(C[SiH3])Cc1ccccc1 + O	-0.7
4-methylphenyl	Cc1ccc(CC(=O)C[SiH3])cc1	CN=C(C[SiH3])Cc1ccc(C)cc1 + O	-0.7
4-methoxyphenyl	COc1ccc(CC(=O)C[SiH3])cc1	CN=C(C[SiH3])Cc1ccc(OC)cc1 + O	-0.6
H	CC(=O)C[SiH3]	CN=C(C)C[SiH3] + O	0.0
methoxymethyl	COCCC(=O)C[SiH3]	CN=C(C[SiH3])CCOC + O	0.4

**Proton affinity**

substituent	molecule	product	proton affinity (kcal/mol)
nitro	CCNC(=O)NC[N+](=O)[O-]	CCNC(=[OH+])NC[N+](=O)[O-]	209.9
fluoro	CCNC(=O)NCF	CCNC(=[OH+])NCF	211.7
trifluoromethyl	CCNC(=O)NCC(F)(F)F	CCNC(=[OH+])NCC(F)(F)F	212.5
bromo	CCNC(=O)NCBr	CCNC(=[OH+])NCBr	213.5
mercapto	CCNC(=O)NCS	CCNC(=[OH+])NCS	216.9
hydroxy	CCNC(=O)NCO	CCNC(=[OH+])NCO	217.8
ethynyl	C#CCNC(=O)NCC	C#CCNC(=[OH+])NCC	220.2
methyl	CCNC(=O)NCC	CCNC(=[OH+])NCC	221.0
methoxy	CCNC(=O)NCOC	CCNC(=[OH+])NCOC	221.3
carboxy	CCNC(=O)NCC(=O)O	CCNC(=[OH+])NCC(=O)O	221.6
isopropyl	CCNC(=O)NCC(C)C	CCNC(=[OH+])NCC(C)C	221.8
tert-butyl	CCNC(=O)NCC(C)(C)C	CCNC(=[OH+])NCC(C)(C)C	222.8
acetyl	CCNC(=O)NCC(C)=O	CCNC(=[OH+])NCC(C)=O	223.4
phenyl	CCNC(=O)NCc1ccccc1	CCNC(=[OH+])NCc1ccccc1	223.9
acetoxy	CCNC(=O)NCOC(C)=O	CCNC(=[OH+])NCOC(C)=O	224.9
benzyl	CCNC(=O)NCCc1ccccc1	CCNC(=[OH+])NCCc1ccccc1	225.3
carbamoyl	CCNC(=O)NCC(N)=O	CCNC(=[OH+])NCC(N)=O	227.6
hydroxymethyl	CCNC(=O)NCCO	CCNC(=[OH+])NCCO	228.5
acetamido	CCNC(=O)NCNC(C)=O	CCNC(=[OH+])NCNC(C)=O	229.9
dimethylamino	CCNC(=O)NCN(C)C	CCNC(=[OH+])NCN(C)C	231.3